## Reaction energies (computed, isolated molecules, 298.15 K, ±0.6 kcal/mol)

reaction: type | reaction enthalpy (kcal/mol) | ΔG (kcal/mol)
CSc1cscc1C + hydrogen peroxide (OO) -> Cc1cscc1S(C)=O + water (O): oxidation of the sulfur atom with hydrogen peroxide | -50.1 | -48.4
CSc1cscc1C + chlorine (ClCl) -> CSc1csc(Cl)c1C + hydrogen chloride (Cl): chlorination of the aromatic ring | -26.3 | -25.9
CSc1cscc1C + chlorine (ClCl) -> Cc1cscc1SCCl + hydrogen chloride (Cl): chlorination of a saturated carbon | -27.4 | -26.5
CSc1cscc1C + nitric acid (O[N+](=O)[O-]) -> CSc1c(C)csc1[N+](=O)[O-] + water (O): nitration of the aromatic ring with nitric acid | -24.2 | -22.3